Conformers of CC(C)[C@@H]1C=C1B(O)O, calculated (isolated molecules, atoms numbered as in the SMILES, hydrogens last, ±0.4 kJ/mol)

| conformer | shape | relative energy (kJ/mol) |
| --- | --- | --- |
| 1 | C1-C2-C4-C5 -92°; C5-C6-B7-O8 174°; C6-B7-O8-H19 0°; C6-B7-O9-H20 180° | 0.00 |
| 2 | C1-C2-C4-C5 -93°; C5-C6-B7-O8 167°; C6-B7-O8-H19 0°; C6-B7-O9-H20 -1° | 4.18 |
| 3 | C1-C2-C4-C5 151°; C5-C6-B7-O8 172°; C6-B7-O8-H19 0°; C6-B7-O9-H20 -1° | 4.49 |
| 4 | C1-C2-C4-C5 -87°; C5-C6-B7-O8 -174°; C6-B7-O8-H19 179°; C6-B7-O9-H20 -180° | 16.51 |